One bond to hydrogen stretched or pressed: calculated positions (Å) and forces (eV/Å, ±0.009); atoms in the order of the SMILES, hydrogens last

molecule	bond	relaxed length (Å)	length (Å)	force on H, away from its neighbour (eV/Å)	energy above the relaxed shape (eV)
OB(O)C/N=C\c1ccco1	C4–H15	1.094	1.006	3.664	0.148
CSC[C@H](O)S(C)(=O)=O	C3–H13	1.089	1.001	3.794	0.153
C=C(C#N)/C=C/SC	C1–H10	1.080	1.404	-4.838	1.056
CCC[C@H](Br)CCl	C3–H13	1.093	1.005	3.688	0.149
N/C=C/C=C/CN	C2–H10	1.083	1.300	-4.138	0.549
COC=C=CCc1ccc(Cl)cc1	C8–H21	1.084	0.954	6.547	0.371
C[S@](=O)C[C@@H](Br)C(=O)O	C5–H15	1.084	1.192	-2.734	0.163
CC(C)(C)C(=O)CC(=O)[SiH3]	C1–H12	1.091	1.003	3.683	0.147

## OB(O)C/N=C\c1ccco1

19
positions, forces
O -2.209 -1.785 2.535 -0.002 -0.018 0.013
B -2.485 -1.032 1.441 0.010 0.041 0.052
O -3.773 -0.799 1.067 0.004 -0.006 -0.001
C -1.299 -0.422 0.593 0.101 1.101 3.264
N -0.029 -0.828 1.206 0.064 -0.005 0.082
C 1.089 -0.472 0.709 0.002 -0.014 0.007
C 1.407 0.335 -0.456 -0.001 0.011 0.009
C 2.637 0.688 -0.934 0.000 -0.010 0.012
C 2.409 1.480 -2.095 0.029 0.004 -0.008
C 1.062 1.551 -2.236 -0.024 0.007 -0.013
O 0.433 0.863 -1.253 0.008 -0.013 0.010
H -1.246 -1.828 2.621 -0.002 0.005 -0.001
H -4.393 -1.224 1.663 -0.005 0.000 -0.003
H -1.376 0.668 0.551 -0.006 0.019 0.075
H -1.348 -0.727 -0.364 -0.152 -1.121 -3.485
H 1.983 -0.814 1.226 -0.004 -0.004 -0.012
H 3.582 0.408 -0.501 -0.013 0.005 -0.006
H 3.143 1.935 -2.736 -0.010 -0.002 0.004
H 0.421 2.030 -2.953 0.002 0.001 -0.001

## CSC[C@H](O)S(C)(=O)=O

19
positions, forces
C 2.107 -1.490 -1.116 0.027 0.026 0.019
S 1.453 -1.950 0.501 -0.020 -0.045 0.009
C 1.056 -0.344 1.226 -2.308 -2.507 1.267
C -0.398 0.099 1.041 -0.028 -0.042 0.017
O -1.325 -0.927 1.177 -0.022 -0.004 -0.004
S -0.643 0.941 -0.545 -0.017 0.014 0.000
C -2.265 1.609 -0.365 -0.009 -0.002 0.008
O 0.306 2.018 -0.610 0.017 -0.009 0.011
O -0.689 -0.038 -1.595 0.005 -0.015 -0.008
H 1.341 -1.044 -1.739 -0.017 0.005 -0.014
H 2.950 -0.814 -0.995 -0.001 -0.001 -0.008
H 2.458 -2.416 -1.565 0.001 -0.006 -0.001
H 1.688 0.356 0.891 2.413 2.622 -1.303
H 1.218 -0.463 2.296 -0.046 -0.045 -0.003
H -0.632 0.866 1.782 -0.003 0.007 0.010
H -0.966 -1.682 0.686 0.001 0.004 0.007
H -2.260 2.356 0.424 0.003 0.006 -0.001
H -2.948 0.795 -0.142 -0.003 -0.001 -0.001
H -2.507 2.066 -1.321 0.004 -0.002 -0.006

## C=C(C#N)/C=C/SC

15
positions, forces
C -2.022 -2.153 -1.141 -3.152 2.167 -1.693
C -0.998 -1.496 -0.567 -0.271 0.301 -0.148
C 0.081 -2.252 0.013 -0.043 -0.070 -0.025
N 0.969 -2.821 0.491 -0.017 0.015 -0.009
C -0.907 -0.044 -0.494 0.021 0.023 0.018
C 0.121 0.601 0.081 0.013 0.000 0.004
S 0.235 2.331 0.173 0.009 0.004 0.005
C 1.815 2.488 1.026 -0.019 -0.009 -0.005
H -2.047 -3.231 -1.172 -0.237 0.039 -0.130
H -3.087 -1.439 -1.714 3.678 -2.441 1.980
H -1.728 0.507 -0.936 0.005 -0.035 0.000
H 0.941 0.045 0.522 0.002 -0.002 0.002
H 2.614 2.048 0.437 0.005 0.001 -0.001
H 1.999 3.553 1.140 0.005 0.008 -0.001
H 1.767 2.028 2.009 0.001 -0.003 0.003

## CCC[C@H](Br)CCl

17
positions, forces
C -1.553 0.609 1.939 0.038 -0.008 -0.028
C -1.297 0.176 0.502 -0.038 -0.089 0.008
C 0.189 0.014 0.221 -1.552 -3.027 -0.541
C 0.511 -0.394 -1.201 -0.052 -0.094 -0.023
Br -0.128 -2.218 -1.546 0.009 0.010 -0.009
C 1.989 -0.415 -1.525 0.008 -0.010 -0.003
Cl 2.649 1.249 -1.499 -0.017 0.001 0.023
H -1.050 1.551 2.159 -0.006 0.004 0.010
H -2.616 0.745 2.127 -0.020 0.004 0.005
H -1.182 -0.139 2.639 0.000 0.007 0.000
H -1.812 -0.764 0.300 -0.015 0.015 0.002
H -1.710 0.917 -0.188 -0.001 0.009 -0.007
H 0.654 0.889 0.387 1.694 3.219 0.610
H 0.627 -0.718 0.906 -0.043 -0.049 -0.027
H -0.022 0.222 -1.922 0.000 0.008 -0.009
H 2.543 -0.996 -0.794 -0.007 0.002 0.005
H 2.169 -0.806 -2.519 0.005 -0.002 -0.013

## N/C=C/C=C/CN

17
positions, forces
N -2.605 2.534 0.959 -0.165 -0.158 -0.200
C -1.947 1.561 0.217 -2.032 -1.480 -2.548
C -0.697 1.119 0.435 -0.187 -0.163 -0.258
C -0.116 0.031 -0.323 0.035 -0.009 0.013
C 1.123 -0.454 -0.149 0.016 0.003 0.025
C 1.689 -1.599 -0.931 -0.004 0.016 -0.010
N 1.990 -2.798 -0.141 -0.024 -0.016 0.010
H -2.004 3.118 1.515 0.064 0.006 0.005
H -3.280 3.073 0.444 0.004 0.002 0.007
H -2.676 1.008 -0.706 2.315 1.753 2.948
H -0.090 1.581 1.207 -0.035 0.036 0.017
H -0.743 -0.414 -1.091 -0.016 0.010 0.000
H 1.758 -0.022 0.621 0.001 -0.007 -0.006
H 0.988 -1.880 -1.718 0.006 0.000 0.005
H 2.615 -1.300 -1.424 0.001 -0.001 -0.007
H 2.706 -2.587 0.543 0.008 0.001 0.004
H 1.167 -3.062 0.389 0.014 0.007 -0.006

## COC=C=CCc1ccc(Cl)cc1

24
positions, forces
C -2.985 -0.674 -0.980 -0.001 0.007 -0.011
O -2.967 -1.991 -1.502 0.002 -0.007 0.005
C -1.721 -2.467 -1.775 -0.005 -0.009 -0.009
C -0.591 -1.822 -1.600 0.011 0.004 0.001
C 0.548 -1.203 -1.414 -0.022 -0.021 0.007
C 1.324 -1.236 -0.118 0.020 0.005 0.009
C 1.277 0.108 0.564 -0.095 0.051 0.101
C 2.178 1.115 0.226 -4.523 1.178 4.228
C 2.100 2.376 0.807 -0.138 -0.054 0.099
C 1.105 2.625 1.743 0.030 0.050 -0.012
Cl 0.996 4.192 2.473 0.000 -0.003 0.008
C 0.199 1.639 2.104 0.021 -0.004 -0.019
C 0.291 0.387 1.509 -0.039 -0.072 0.004
H -4.027 -0.426 -0.811 -0.004 0.004 0.002
H -2.429 -0.623 -0.042 0.004 -0.004 0.006
H -2.540 0.028 -1.687 -0.003 -0.002 -0.001
H -1.757 -3.471 -2.173 0.005 0.010 0.004
H 0.961 -0.587 -2.207 0.006 0.012 -0.009
H 2.361 -1.507 -0.324 -0.012 -0.004 -0.005
H 0.900 -2.001 0.532 0.013 0.012 -0.006
H 2.863 0.940 -0.414 4.706 -1.201 -4.391
H 2.799 3.154 0.545 0.026 0.020 -0.014
H -0.562 1.850 2.840 -0.011 0.007 0.010
H -0.414 -0.387 1.788 0.012 0.022 -0.007

## C[S@](=O)C[C@@H](Br)C(=O)O

16
positions, forces
C -1.141 0.391 -1.984 -0.004 -0.006 0.001
S -1.692 -0.222 -0.391 -0.010 0.002 0.014
O -1.641 0.921 0.560 -0.020 0.021 -0.016
C -0.212 -1.256 -0.008 -0.032 0.005 0.082
C 0.488 -0.661 1.191 -1.509 0.143 2.031
Br 1.914 -1.871 1.752 -0.018 0.018 -0.001
C 1.145 0.663 0.877 -0.064 0.025 0.115
O 1.498 0.995 -0.224 0.000 -0.018 -0.013
O 1.320 1.398 1.977 0.019 0.011 -0.011
H -1.903 1.087 -2.325 -0.005 0.001 0.000
H -1.071 -0.451 -2.671 0.006 0.000 -0.005
H -0.182 0.887 -1.860 0.008 0.006 -0.005
H 0.458 -1.286 -0.865 0.007 0.009 0.005
H -0.565 -2.258 0.223 0.004 -0.001 -0.008
H -0.230 -0.544 2.135 1.619 -0.216 -2.193
H 1.750 2.216 1.699 0.003 0.002 0.002

## CC(C)(C)C(=O)CC(=O)[SiH3]

24
positions, forces
C -0.176 0.873 -1.903 3.299 -0.930 -0.556
C 0.129 -0.461 -1.211 0.069 -0.014 -0.010
C -0.796 -1.544 -1.749 -0.020 0.007 -0.008
C 1.590 -0.852 -1.448 -0.005 -0.019 -0.016
C -0.110 -0.280 0.280 -0.022 -0.009 0.029
O -1.016 -0.838 0.867 0.034 0.013 -0.025
C 0.806 0.645 1.059 0.010 0.011 -0.014
C 0.007 1.444 2.081 -0.013 0.007 0.017
O 0.089 2.657 2.092 0.006 -0.018 -0.006
Si -1.148 0.564 3.345 -0.016 0.018 -0.006
H -0.022 0.763 -2.976 0.069 -0.021 -0.006
H -1.129 1.147 -1.750 -3.502 0.990 0.569
H 0.473 1.675 -1.553 0.068 -0.011 -0.010
H -1.840 -1.288 -1.580 0.005 0.000 0.001
H -0.634 -1.661 -2.820 0.003 -0.005 0.001
H -0.607 -2.499 -1.262 0.001 0.002 0.001
H 1.756 -0.989 -2.518 -0.005 0.004 0.030
H 1.830 -1.790 -0.948 0.013 -0.002 0.000
H 2.282 -0.086 -1.100 -0.005 -0.005 -0.006
H 1.371 1.330 0.431 -0.003 -0.005 0.007
H 1.510 0.005 1.599 0.001 0.002 0.004
H -0.637 -0.771 3.696 0.005 -0.013 0.004
H -1.125 1.434 4.537 0.004 -0.003 0.001
H -2.518 0.500 2.814 0.003 0.003 0.001